## Geometry and vibrations, computed (isolated molecules, Å, at the energy minimum)

### C[Si](C)(C/C=N\O)O/N=C/c1nnc(Oc2ccc(S)c(S)c2)s1, C13H16N4O3S3Si

Frequencies (harmonic, cm-1): 7, 9, 15, 21, 31, 43, 47, 74, 83, 104, 110, 115, 129, 140, 148, 163, 174, 187, 194, 206, 208, 235, 244, 266, 281, 311, 317, 342, 349, 390, 403, 410, 438, 440, 454, 475, 479, 527, 570, 598, 618, 621, 636, 648, 667, 688, 695, 702, 712, 716, 747, 776, 783, 788, 827, 839, 858, 867, 892, 901, 907, 911, 918, 929, 947, 951, 966, 1014, 1016, 1066, 1122, 1138, 1147, 1178, 1199, 1216, 1252, 1283, 1292, 1292, 1299, 1303, 1332, 1334, 1381, 1416, 1444, 1454, 1458, 1463, 1470, 1496, 1511, 1517, 1616, 1634, 1647, 1701, 2675, 2677, 3032, 3038, 3052, 3113, 3116, 3123, 3125, 3129, 3166, 3180, 3198, 3207, 3219, 3848
Zero-point energy: 175.6 kcal/mol
Entropy at 298.15 K (vibrations below 60 cm^-1 counted as 60): 748.0 J/(mol K)
Rotational constants (GHz): 0.574, 0.048, 0.046

40
C[Si](C)(C/C=N\O)O/N=C/c1nnc(Oc2ccc(S)c(S)c2)s1 C13H16N4O3S3Si
C -0.205 4.064 -4.644
Si 0.601 3.151 -3.255
C 1.441 4.257 -2.027
C 1.813 1.850 -3.853
C 1.187 0.891 -4.800
N 1.132 0.994 -6.073
O 1.781 2.169 -6.508
O -0.693 2.356 -2.516
N -0.257 1.557 -1.467
C -1.226 0.932 -0.915
C -0.929 0.048 0.195
N -1.851 -0.644 0.797
N -1.353 -1.424 1.811
C -0.071 -1.281 1.924
O 0.715 -1.913 2.801
C 0.094 -2.765 3.719
C 0.432 -4.104 3.676
C -0.124 -4.957 4.620
C -0.997 -4.480 5.596
S -1.615 -5.640 6.777
C -1.301 -3.108 5.638
S -2.403 -2.393 6.811
C -0.752 -2.253 4.684
S 0.673 -0.181 0.817
H -0.686 3.370 -5.332
H 0.538 4.628 -5.208
H -0.956 4.758 -4.267
H 2.287 4.773 -2.485
H 0.751 5.012 -1.648
H 1.812 3.680 -1.181
H 2.176 1.316 -2.973
H 2.653 2.358 -4.328
H 0.685 0.010 -4.421
H 1.696 2.098 -7.461
H -2.255 1.031 -1.243
H 1.102 -4.468 2.912
H 0.102 -6.013 4.590
H -2.891 -5.231 6.733
H -2.124 -3.251 7.801
H -0.980 -1.197 4.703

### C[Si](C)(C/C=N\O)O/N=C\c1nnc(Oc2ccc(S)c(S)c2)s1, C13H16N4O3S3Si

Frequencies (harmonic, cm-1): 15, 29, 36, 47, 58, 64, 71, 81, 98, 106, 130, 132, 136, 139, 153, 168, 178, 186, 198, 221, 226, 242, 263, 278, 311, 325, 330, 338, 359, 390, 400, 402, 438, 450, 471, 516, 529, 547, 585, 600, 615, 632, 657, 668, 669, 686, 690, 704, 708, 718, 747, 752, 788, 793, 826, 830, 856, 867, 882, 902, 914, 920, 926, 929, 948, 966, 971, 990, 1024, 1061, 1131, 1144, 1155, 1177, 1194, 1229, 1273, 1290, 1295, 1296, 1299, 1301, 1306, 1346, 1388, 1421, 1446, 1454, 1455, 1460, 1463, 1472, 1496, 1506, 1617, 1631, 1662, 1701, 2656, 2678, 3031, 3036, 3041, 3112, 3113, 3119, 3121, 3131, 3160, 3197, 3202, 3202, 3220, 3828
Zero-point energy: 176.3 kcal/mol
Entropy at 298.15 K (vibrations below 60 cm^-1 counted as 60): 730.5 J/(mol K)
Rotational constants (GHz): 0.260, 0.133, 0.106

40
C[Si](C)(C/C=N\O)O/N=C\c1nnc(Oc2ccc(S)c(S)c2)s1 C13H16N4O3S3Si
C -3.007 3.592 1.319
Si -1.831 2.192 1.032
C -2.096 0.742 2.151
C -0.060 2.821 1.161
C 0.947 1.732 1.085
N 1.642 1.380 0.070
O 1.360 2.182 -1.049
O -2.050 1.535 -0.496
N -2.037 2.503 -1.518
C -1.504 2.036 -2.584
C -0.883 0.739 -2.783
N -0.231 0.506 -3.894
N 0.398 -0.704 -3.901
C 0.184 -1.353 -2.797
O 0.667 -2.594 -2.630
C 1.054 -2.970 -1.351
C 0.779 -4.273 -0.967
C 1.210 -4.700 0.280
C 1.875 -3.835 1.150
S 2.308 -4.429 2.756
C 2.129 -2.516 0.748
S 2.947 -1.420 1.856
C 1.742 -2.096 -0.524
S -0.808 -0.544 -1.631
H -4.037 3.258 1.194
H -2.899 3.990 2.328
H -2.825 4.397 0.608
H -3.122 0.381 2.082
H -1.905 1.011 3.191
H -1.430 -0.081 1.890
H 0.104 3.556 0.374
H 0.029 3.321 2.129
H 1.135 1.117 1.958
H 1.965 1.843 -1.713
H -1.473 2.711 -3.429
H 0.257 -4.933 -1.643
H 1.033 -5.719 0.592
H 3.547 -3.918 2.783
H 2.932 -0.371 1.018
H 1.955 -1.087 -0.844

### CS(=O)(=O)c1conn1, C3H4N2O3S

Frequencies (harmonic, cm-1): 59, 120, 150, 214, 301, 318, 348, 423, 509, 552, 570, 627, 699, 787, 895, 962, 978, 981, 1017, 1145, 1179, 1235, 1316, 1357, 1399, 1449, 1460, 1463, 1570, 3062, 3168, 3180, 3297
Zero-point energy: 52.6 kcal/mol
Entropy at 298.15 K (vibrations below 60 cm^-1 counted as 60): 378.0 J/(mol K)
Rotational constants (GHz): 3.159, 1.053, 0.954

13
CS(=O)(=O)c1conn1 C3H4N2O3S
C -1.788 -0.797 -0.159
S -0.878 0.492 0.621
O -1.193 1.740 -0.003
O -0.985 0.326 2.033
C 0.770 0.148 0.140
C 1.622 0.934 -0.559
O 2.785 0.314 -0.663
N 2.620 -0.953 0.020
N 1.455 -1.001 0.466
H -2.824 -0.650 0.137
H -1.418 -1.751 0.207
H -1.677 -0.708 -1.236
H 1.510 1.906 -1.004

### C#C[C@@H]1C(=O)OC[C@H]1c1ccc(C(F)(F)F)cc1, C13H9F3O2

Frequencies (harmonic, cm-1): 5, 30, 41, 55, 97, 115, 149, 178, 193, 218, 259, 273, 386, 399, 408, 416, 420, 458, 504, 532, 576, 587, 614, 624, 646, 663, 666, 684, 713, 758, 780, 852, 855, 860, 891, 949, 976, 992, 1036, 1039, 1076, 1085, 1095, 1120, 1136, 1170, 1180, 1203, 1210, 1211, 1235, 1254, 1305, 1321, 1343, 1358, 1360, 1378, 1412, 1458, 1530, 1562, 1631, 1671, 1865, 2189, 3032, 3061, 3072, 3143, 3177, 3187, 3212, 3214, 3464
Zero-point energy: 121.3 kcal/mol
Entropy at 298.15 K (vibrations below 60 cm^-1 counted as 60): 525.8 J/(mol K)
Rotational constants (GHz): 1.079, 0.177, 0.167

27
C#C[C@@H]1C(=O)OC[C@H]1c1ccc(C(F)(F)F)cc1 C13H9F3O2
C -2.571 -1.026 -2.821
C -2.398 -1.070 -1.631
C -2.169 -1.071 -0.198
C -3.450 -1.193 0.634
O -4.428 -1.826 0.390
O -3.307 -0.459 1.764
C -2.017 0.166 1.804
C -1.537 0.214 0.354
C -0.049 0.330 0.189
C 0.816 -0.612 0.751
C 2.189 -0.500 0.589
C 2.712 0.560 -0.144
C 4.198 0.711 -0.277
F 4.538 1.326 -1.414
F 4.709 1.438 0.727
F 4.823 -0.471 -0.258
C 1.866 1.504 -0.712
C 0.492 1.384 -0.543
H -2.738 -1.000 -3.869
H -1.548 -1.931 0.075
H -2.137 1.150 2.248
H -1.355 -0.434 2.430
H -2.018 1.057 -0.144
H 0.422 -1.446 1.316
H 2.850 -1.236 1.022
H 2.276 2.322 -1.286
H -0.168 2.113 -0.993